Proton affinities of CC(=O)NCC=CCC(N)=O, computed (isolated molecules, 298.15 K, ±0.5 kcal/mol):

ion formed: atom; proton affinity (kcal/mol)
CC(=[OH+])NCC=CCC(N)=O: O; 227.3
CC(=O)NCC=CCC(N)=[OH+]: O; 226.4